## Computed conformers of O=S(=O)([C@@H]1CCSC1)[C@H]1Cc2ncc(CS[C@@H]3CCCCS3)nc21 (gas phase, atoms numbered as in the SMILES, hydrogens last, ±0.1 kcal/mol)

| conformer | shape | relative energy (kcal/mol) |
| --- | --- | --- |
| 1 | O1-S2-C4-C5 -175°; O1-S2-C9-C10 -47°; C13-C14-C15-S16 59°; C14-C15-S16-C17 49°; C15-S16-C17-C18 -170°; S16 on C17 equatorial | 0.00 |
| 2 | O1-S2-C4-C5 -66°; O1-S2-C9-C10 -69°; C13-C14-C15-S16 66°; C14-C15-S16-C17 53°; C15-S16-C17-C18 -166°; S16 on C17 equatorial | 0.12 |
| 3 | O1-S2-C4-C5 -174°; O1-S2-C9-C10 -43°; C13-C14-C15-S16 -75°; C14-C15-S16-C17 -58°; C15-S16-C17-C18 -150°; S16 on C17 axial | 0.44 |
| 4 | O1-S2-C4-C5 -176°; O1-S2-C9-C10 -155°; C13-C14-C15-S16 85°; C14-C15-S16-C17 66°; C15-S16-C17-C18 -162°; S16 on C17 equatorial | 3.54 |
| 5 | O1-S2-C4-C5 68°; O1-S2-C9-C10 -69°; C13-C14-C15-S16 -166°; C14-C15-S16-C17 -79°; C15-S16-C17-C18 -81°; S16 on C17 equatorial | 3.92 |